Geometry and vibrations of C=C(NC(C)=O)c1nsc(O/C=N\O)n1, C7H8N4O3S (computed, gas phase, Å, at the energy minimum):

Vibrational wavenumbers, cm⁻¹: 15, 26, 37, 58, 72, 87, 129, 144, 174, 199, 259, 298, 336, 378, 393, 413, 492, 522, 547, 564, 572, 604, 620, 640, 704, 741, 746, 792, 859, 864, 881, 917, 946, 959, 992, 1004, 1055, 1059, 1101, 1228, 1281, 1282, 1331, 1404, 1406, 1412, 1421, 1480, 1490, 1498, 1563, 1571, 1682, 1728, 1760, 3059, 3141, 3154, 3194, 3265, 3309, 3612, 3841
Zero-point energy: 101.9 kcal/mol
Entropy at 298.15 K (vibrations below 60 cm^-1 counted as 60): 522.5 J/(mol K)
Rotational constants (GHz): 1.553, 0.217, 0.190

23
C=C(NC(C)=O)c1nsc(O/C=N\O)n1 C7H8N4O3S
C 1.666 1.232 -0.038
C 0.728 0.613 0.693
N 0.581 0.660 2.082
C 1.360 1.354 2.970
C 0.931 1.225 4.411
O 2.313 2.030 2.639
C -0.297 -0.228 0.056
N -1.207 -0.827 0.791
S -2.204 -1.688 -0.208
C -1.314 -1.176 -1.587
O -1.685 -1.588 -2.805
C -0.920 -1.168 -3.864
N -1.201 -1.487 -5.057
O -2.343 -2.279 -5.131
N -0.318 -0.398 -1.306
H 2.417 1.848 0.422
H 1.643 1.092 -1.106
H -0.190 0.123 2.443
H 0.570 2.194 4.749
H 1.803 0.969 5.007
H 0.153 0.481 4.565
H -0.062 -0.553 -3.651
H -2.424 -2.427 -6.076